## Computed conformers (isolated molecules, atoms numbered as in the SMILES, hydrogens last, machine-learned potential, ±0.4 kJ/mol)

### O=C(O)[C@H]1CCC[C@@H]1C1CC1

conformer: shape | ΔE (kJ/mol)
1: O1-C2-O3-H12 0°; O1-C2-C4-C5 -61°; C7-C8-C9-C10 157° | 0.00
2: O1-C2-O3-H12 1°; O1-C2-C4-C5 -89°; C7-C8-C9-C10 88° | 0.41
3: O1-C2-O3-H12 0°; O1-C2-C4-C5 -14°; C7-C8-C9-C10 156° | 2.38
4: O1-C2-O3-H12 -1°; O1-C2-C4-C5 -17°; C7-C8-C9-C10 -82° | 5.86
5: O1-C2-O3-H12 1°; O1-C2-C4-C5 -102°; C7-C8-C9-C10 -46° | 6.35

### O=C(O)[C@H]1CCC[C@H]1N[N+](=O)[O-]

1: O1-C2-O3-H13 0°; O1-C2-C4-C5 -101°; C7-C8-N9-N10 -174°; C8-N9-N10-O11 25°; hydrogen bond N9-H···O1 2.27 Å | 0.00
2: O1-C2-O3-H13 1°; O1-C2-C4-C5 -74°; C7-C8-N9-N10 -86°; C8-N9-N10-O11 -161°; hydrogen bond N9-H···O1 1.99 Å | 2.33
3: O1-C2-O3-H13 -2°; O1-C2-C4-C5 -26°; C7-C8-N9-N10 -62°; C8-N9-N10-O11 157° | 7.67
4: O1-C2-O3-H13 -2°; O1-C2-C4-C5 -19°; C7-C8-N9-N10 -88°; C8-N9-N10-O11 21° | 9.77
5: O1-C2-O3-H13 1°; O1-C2-C4-C5 167°; C7-C8-N9-N10 -92°; C8-N9-N10-O11 20°; hydrogen bond N9-H···O1 2.22 Å | 11.30

### O=C(O)[C@H]1CCC[C@@H]1c1ccccc1

1: O1-C2-O3-H15 1°; O1-C2-C4-C5 -93°; C7-C8-C9-C10 -55° | 0.00
2: O1-C2-O3-H15 1°; O1-C2-C4-C5 -96°; C7-C8-C9-C10 -44° | 0.53
3: O1-C2-O3-H15 0°; O1-C2-C4-C5 113°; C7-C8-C9-C10 -58° | 3.06
4: O1-C2-O3-H15 1°; O1-C2-C4-C5 114°; C7-C8-C9-C10 -107° | 4.24
5: O1-C2-O3-H15 -177°; O1-C2-C4-C5 0°; C7-C8-C9-C10 123° | 11.15

### O=C(OO)[C@H]1CCC[C@H]1c1ccccc1

1: O1-C2-O3-O4 -1°; C2-O3-O4-H16 0°; O1-C2-C5-C6 -41°; C8-C9-C10-C11 -147°; hydrogen bond O4-H···O1 1.84 Å | 0.00
2: O1-C2-O3-O4 -2°; C2-O3-O4-H16 0°; O1-C2-C5-C6 -14°; C8-C9-C10-C11 -154°; hydrogen bond O4-H···O1 1.83 Å | 2.49
3: O1-C2-O3-O4 1°; C2-O3-O4-H16 0°; O1-C2-C5-C6 169°; C8-C9-C10-C11 -154°; hydrogen bond O4-H···O1 1.82 Å | 5.04

### O=C[C@H]1CCC[C@H]1Br

conformer: shape; ΔE (kJ/mol)
1: O1-C2-C3-C4 14°; 0.00
2: O1-C2-C3-C4 131°; 0.84
3: O1-C2-C3-C4 -9°; 2.94
4: O1-C2-C3-C4 104°; 9.61

### O=C[C@H]1CCC[C@@H]1Br

1: O1-C2-C3-C4 -118°; 0.00
2: O1-C2-C3-C4 7°; 4.05
3: O1-C2-C3-C4 111°; 6.20
4: O1-C2-C3-C4 120°; 8.78